**Conformers, calculated (gas phase, atoms numbered as in the SMILES, hydrogens last, machine-learned potential, ±0.1 kcal/mol)**

**O[C@H]1C[C@H](S)C[C@H](Nc2ccccc2)C1**

{"conformer": "1", "shape": "H16-O1-C2-C3 67°; C3-C4-S5-H21 -178°; C6-C7-N8-C9 173°; C7-N8-C9-C10 -23°; O1 on C2 equatorial; S5 on C4 axial; N8 on C7 axial", "delta_e_kcal_per_mol": 0.00}
{"conformer": "2", "shape": "H16-O1-C2-C3 178°; C3-C4-S5-H21 44°; C6-C7-N8-C9 172°; C7-N8-C9-C10 159°; O1 on C2 equatorial; S5 on C4 axial; N8 on C7 axial", "delta_e_kcal_per_mol": 0.00}
{"conformer": "3", "shape": "H16-O1-C2-C3 178°; C3-C4-S5-H21 60°; C6-C7-N8-C9 63°; C7-N8-C9-C10 27°; O1 on C2 equatorial; S5 on C4 axial; N8 on C7 axial", "delta_e_kcal_per_mol": 0.02}
{"conformer": "4", "shape": "H16-O1-C2-C3 61°; C3-C4-S5-H21 -85°; C6-C7-N8-C9 83°; C7-N8-C9-C10 -13°; O1 on C2 equatorial; S5 on C4 axial; N8 on C7 axial", "delta_e_kcal_per_mol": 0.65}

**O[C@H]1C[C@@H](S)C[C@@H](Nc2ccccc2)C1**

{"conformer": "1", "shape": "H16-O1-C2-C3 58°; C3-C4-S5-H21 179°; C6-C7-N8-C9 -64°; C7-N8-C9-C10 157°; O1 on C2 equatorial; S5 on C4 equatorial; N8 on C7 equatorial", "delta_e_kcal_per_mol": 0.00}
{"conformer": "2", "shape": "H16-O1-C2-C3 179°; C3-C4-S5-H21 -56°; C6-C7-N8-C9 -64°; C7-N8-C9-C10 158°; O1 on C2 equatorial; S5 on C4 equatorial; N8 on C7 equatorial", "delta_e_kcal_per_mol": 0.15}
{"conformer": "3", "shape": "H16-O1-C2-C3 -178°; C3-C4-S5-H21 -55°; C6-C7-N8-C9 -173°; C7-N8-C9-C10 -157°; O1 on C2 equatorial; S5 on C4 equatorial; N8 on C7 equatorial", "delta_e_kcal_per_mol": 0.25}
{"conformer": "4", "shape": "H16-O1-C2-C3 58°; C3-C4-S5-H21 -58°; C6-C7-N8-C9 -149°; C7-N8-C9-C10 -18°; O1 on C2 equatorial; S5 on C4 equatorial; N8 on C7 equatorial", "delta_e_kcal_per_mol": 1.09}
{"conformer": "5", "shape": "H16-O1-C2-C3 -179°; C3-C4-S5-H21 61°; C6-C7-N8-C9 -168°; C7-N8-C9-C10 -87°; O1 on C2 equatorial; S5 on C4 equatorial; N8 on C7 equatorial", "delta_e_kcal_per_mol": 3.07}

**C#Cc1ncccc1OCO**

{"conformer": "1", "shape": "C7-C8-O9-C10 -13°; C8-O9-C10-O11 74°; O9-C10-O11-H18 66°", "delta_e_kcal_per_mol": 0.00}
{"conformer": "2", "shape": "C7-C8-O9-C10 -82°; C8-O9-C10-O11 -60°; O9-C10-O11-H18 -54°", "delta_e_kcal_per_mol": 1.20}
{"conformer": "3", "shape": "C7-C8-O9-C10 -5°; C8-O9-C10-O11 -179°; O9-C10-O11-H18 62°", "delta_e_kcal_per_mol": 2.59}
{"conformer": "4", "shape": "C7-C8-O9-C10 -5°; C8-O9-C10-O11 -75°; O9-C10-O11-H18 71°", "delta_e_kcal_per_mol": 2.61}

**NCOC(=O)[C@]1(N)[C@H](NC(=O)CO)CCN[C@H]1Cl**

{"conformer": "1", "shape": "H19-N1-C2-O3 -96°; N1-C2-O3-C4 73°; C2-O3-C4-O5 1°; O3-C4-C6-N7 116°; C4-C6-N7-H23 58°; C4 on C6 axial; N7 on C6 equatorial; N9 on C8 equatorial; Cl18 on C17 axial; hydrogen bond O13-H···O11 2.00 Å", "delta_e_kcal_per_mol": 0.00}
{"conformer": "2", "shape": "H19-N1-C2-O3 62°; N1-C2-O3-C4 77°; C2-O3-C4-O5 0°; O3-C4-C6-N7 -157°; C4-C6-N7-H23 -41°; hydrogen bond O13-H···O11 2.02 Å", "delta_e_kcal_per_mol": 0.62}
{"conformer": "3", "shape": "H19-N1-C2-O3 52°; N1-C2-O3-C4 69°; C2-O3-C4-O5 2°; O3-C4-C6-N7 -163°; C4-C6-N7-H23 153°; C4 on C6 axial; N7 on C6 equatorial; N9 on C8 equatorial; Cl18 on C17 axial; hydrogen bond N9-H···O13 2.14 Å; hydrogen bond O13-H···O5 2.26 Å", "delta_e_kcal_per_mol": 1.29}
{"conformer": "4", "shape": "H19-N1-C2-O3 139°; N1-C2-O3-C4 72°; C2-O3-C4-O5 1°; O3-C4-C6-N7 114°; C4-C6-N7-H23 -74°; C4 on C6 axial; N7 on C6 equatorial; N9 on C8 equatorial; Cl18 on C17 axial; hydrogen bond O13-H···O11 1.98 Å", "delta_e_kcal_per_mol": 2.46}
{"conformer": "5", "shape": "H19-N1-C2-O3 66°; N1-C2-O3-C4 -73°; C2-O3-C4-O5 6°; O3-C4-C6-N7 -168°; C4-C6-N7-H23 13°; C4 on C6 equatorial; N7 on C6 axial; N9 on C8 axial; Cl18 on C17 equatorial", "delta_e_kcal_per_mol": 3.11}

**NCOC(=O)[C@]1(N)[C@@H](Cl)NCC[C@H]1NC(=O)CO**

{"conformer": "1", "shape": "H19-N1-C2-O3 66°; N1-C2-O3-C4 -72°; C2-O3-C4-O5 -1°; O3-C4-C6-N7 3°; C4-C6-N7-H23 -155°; C4 on C6 equatorial; N7 on C6 axial; Cl9 on C8 equatorial; N14 on C13 equatorial; hydrogen bond O18-H···O16 1.99 Å", "delta_e_kcal_per_mol": 0.00}
{"conformer": "2", "shape": "H19-N1-C2-O3 62°; N1-C2-O3-C4 -137°; C2-O3-C4-O5 -12°; O3-C4-C6-N7 170°; C4-C6-N7-H23 13°; hydrogen bond N1-H···O16 2.23 Å; hydrogen bond N7-H···O5 2.13 Å; hydrogen bond O18-H···O16 2.02 Å", "delta_e_kcal_per_mol": 3.90}
{"conformer": "3", "shape": "H19-N1-C2-O3 96°; N1-C2-O3-C4 -71°; C2-O3-C4-O5 -1°; O3-C4-C6-N7 0°; C4-C6-N7-H23 -155°; C4 on C6 equatorial; N7 on C6 axial; Cl9 on C8 equatorial; N14 on C13 equatorial", "delta_e_kcal_per_mol": 4.87}
{"conformer": "4", "shape": "H19-N1-C2-O3 95°; N1-C2-O3-C4 -71°; C2-O3-C4-O5 0°; O3-C4-C6-N7 0°; C4-C6-N7-H23 -154°; C4 on C6 equatorial; N7 on C6 axial; Cl9 on C8 equatorial; N14 on C13 equatorial", "delta_e_kcal_per_mol": 5.07}
{"conformer": "5", "shape": "H19-N1-C2-O3 116°; N1-C2-O3-C4 -179°; C2-O3-C4-O5 0°; O3-C4-C6-N7 8°; C4-C6-N7-H23 -150°; C4 on C6 equatorial; N7 on C6 axial; Cl9 on C8 equatorial; N14 on C13 equatorial; hydrogen bond O18-H···O16 1.95 Å", "delta_e_kcal_per_mol": 6.14}